Calculated bond strengths (gas phase, 298.15 K, some bonds left out, ±0.5 kcal/mol)

NCc1ccc(N)cc1:

bond  radicals formed           bond dissociation enthalpy (kcal/mol)
C-H   NCc1c[c]c(N)cc1 + [H]     113.0
C-H   NCc1[c]cc(N)cc1 + [H]     112.2
C-N   NCc1cc[c]cc1 + [NH2]      103.9
N-H   [NH]Cc1ccc(N)cc1 + [H]    100.2
C-C   [CH2]N + Nc1cc[c]cc1      95.8
N-H   [NH]c1ccc(CN)cc1 + [H]    90.0
C-H   N[CH]c1ccc(N)cc1 + [H]    80.9
C-N   [NH2] + [CH2]c1ccc(N)cc1  72.2

CCNC(=O)NCOC:

bond  radicals formed          bond dissociation enthalpy (kcal/mol)
N-H   CCNC(=O)[N]COC + [H]     104.3
N-H   CC[N]C(=O)NCOC + [H]     103.5
C-H   [CH2]CNC(=O)NCOC + [H]   102.3
C-H   [CH2]OCNC(=O)NCC + [H]   98.3
C-H   CCNC(=O)N[CH]OC + [H]    96.8
C-N   CCN[C]=O + COC[NH]       95.6
C-N   CC[NH] + COCN[C]=O       95.0
C-H   C[CH]NC(=O)NCOC + [H]    93.8
C-N   [CH2]C + COCNC([NH])=O   92.0
C-N   CCNC([NH])=O + [CH2]OC   91.8
C-O   CCNC(=O)NC[O] + [CH3]    84.9
C-C   [CH3] + [CH2]NC(=O)NCOC  84.1
C-O   [CH2]NC(=O)NCC + C[O]    84.0

CC(O)(C#N)CC(=O)O:

bond  radicals formed              bond dissociation enthalpy (kcal/mol)
O-H   CC(O)(C#N)CC([O])=O + [H]    113.1
O-H   CC([O])(C#N)CC(=O)O + [H]    112.2
C-C   C[C](O)CC(=O)O + [C]#N       111.5
C-O   CC(O)(C#N)C[C]=O + [OH]      111.3
C-H   [CH2]C(O)(C#N)CC(=O)O + [H]  104.5
C-H   CC(O)(C#N)[CH]C(=O)O + [H]   99.2
C-C   [CH2]C(C)(O)C#N + O=[C]O     95.6
C-O   C[C](C#N)CC(=O)O + [OH]      88.0
C-C   [CH3] + N#C[C](O)CC(=O)O     79.5
C-C   C[C](O)C#N + [CH2]C(=O)O     74.7

O=c1cc(O)cc[nH]1:

bond  radicals formed           bond dissociation enthalpy (kcal/mol)
C-H   O=c1cc(O)[c]c[nH]1 + [H]  118.8
C-H   O=c1[c]c(O)cc[nH]1 + [H]  117.1
C-H   O=c1cc(O)c[c][nH]1 + [H]  113.7
C-O   O=c1c[c]cc[nH]1 + [OH]    112.8
N-H   O=C1C=C(O)C=C[N]1 + [H]   98.1
O-H   [O]c1cc[nH]c(=O)c1 + [H]  91.6

CC(=O)Nc1cnno1:

bond  radicals formed           bond dissociation enthalpy (kcal/mol)
C-H   CC(=O)Nc1[c]nno1 + [H]    123.4
N-H   CC(=O)[N]c1cnno1 + [H]    97.9
C-H   [CH2]C(=O)Nc1cnno1 + [H]  97.9
C-C   [CH3] + O=[C]Nc1cnno1     91.0
C-N   C[C]=O + [NH]c1cnno1      81.1

COCCC(C)CO:

bond  radicals formed        bond dissociation enthalpy (kcal/mol)
O-H   COCCC(C)C[O] + [H]     107.0
C-H   [CH2]C(CO)CCOC + [H]   101.4
C-H   COC[CH]C(C)CO + [H]    99.8
C-H   [CH2]OCCC(C)CO + [H]   97.9
C-O   [CH2]C(C)CCOC + [OH]   96.4
C-H   COCC[C](C)CO + [H]     96.0
C-H   CO[CH]CC(C)CO + [H]    95.4
C-H   COCCC(C)[CH]O + [H]    94.2
C-C   [CH2]COC + C[CH]CO     90.8
C-C   [CH2]OC + [CH2]C(C)CO  88.3
C-O   C[O] + [CH2]CC(C)CO    88.2
C-C   COCC[CH]CO + [CH3]     88.1
C-C   C[CH]CCOC + [CH2]O     87.2
C-O   [CH3] + CC(CO)CC[O]    84.8